Computed conformers (isolated molecules, atoms numbered as in the SMILES, hydrogens last, ±0.4 kJ/mol)

**O=S(=O)(NCS)c1cccc(Br)c1**

conformer: shape | relative energy (kJ/mol)
1: O1-S2-N4-C5 177°; S2-N4-C5-S6 175°; N4-C5-S6-H17 -66°; O1-S2-C7-C8 155° | 0.00
2: O1-S2-N4-C5 160°; S2-N4-C5-S6 179°; N4-C5-S6-H17 -64°; O1-S2-C7-C8 36° | 3.82
3: O1-S2-N4-C5 -161°; S2-N4-C5-S6 -178°; N4-C5-S6-H17 63°; O1-S2-C7-C8 -41° | 3.90
4: O1-S2-N4-C5 29°; S2-N4-C5-S6 -179°; N4-C5-S6-H17 86°; O1-S2-C7-C8 170° | 8.08
5: O1-S2-N4-C5 162°; S2-N4-C5-S6 177°; N4-C5-S6-H17 87°; O1-S2-C7-C8 -139° | 8.40

**O=S(=O)(NCS)c1cccc(C2CC2)c1**

1: O1-S2-N4-C5 -51°; S2-N4-C5-S6 178°; N4-C5-S6-H19 -64°; O1-S2-C7-C8 20°; C10-C11-C12-C13 -136° | 0.00
2: O1-S2-N4-C5 51°; S2-N4-C5-S6 -174°; N4-C5-S6-H19 64°; O1-S2-C7-C8 -22°; C10-C11-C12-C13 129° | 0.13
3: O1-S2-N4-C5 -178°; S2-N4-C5-S6 -174°; N4-C5-S6-H19 64°; O1-S2-C7-C8 25°; C10-C11-C12-C13 49° | 0.30
4: O1-S2-N4-C5 -51°; S2-N4-C5-S6 176°; N4-C5-S6-H19 -64°; O1-S2-C7-C8 19°; C10-C11-C12-C13 50° | 0.64
5: O1-S2-N4-C5 163°; S2-N4-C5-S6 -178°; N4-C5-S6-H19 -63°; O1-S2-C7-C8 -141°; C10-C11-C12-C13 63° | 4.01

**O=S(=O)(NCS)c1cccc(Cl)c1**

1: O1-S2-N4-C5 -50°; S2-N4-C5-S6 175°; N4-C5-S6-H17 -64°; O1-S2-C7-C8 21° | 0.00
2: O1-S2-N4-C5 -30°; S2-N4-C5-S6 -180°; N4-C5-S6-H17 63°; O1-S2-C7-C8 6° | 3.86
3: O1-S2-N4-C5 -28°; S2-N4-C5-S6 180°; N4-C5-S6-H17 64°; O1-S2-C7-C8 -167° | 3.88
4: O1-S2-N4-C5 -29°; S2-N4-C5-S6 -180°; N4-C5-S6-H17 -85°; O1-S2-C7-C8 -170° | 8.18
5: O1-S2-N4-C5 -29°; S2-N4-C5-S6 -180°; N4-C5-S6-H17 -85°; O1-S2-C7-C8 7° | 8.35